# Calculated conformers (isolated molecules, atoms numbered as in the SMILES, hydrogens last, ±0.004 eV)

## CS[C@@H]1C[C@@H]2COC[C@@H](C(=O)O)[C@@]2(S(=O)(=O)c2nc[nH]n2)C1

conformer: shape | ΔE (eV)
- 1: C1-S2-C3-C4 62°; C8-C9-C10-O11 46°; C9-C10-O12-H35 -178°; C9-C13-S14-O15 67°; C13-S14-C17-N18 74° | 0.000
- 2: C1-S2-C3-C4 -167°; C8-C9-C10-O11 -149°; C9-C10-O12-H35 1°; C9-C13-S14-O15 -53°; C13-S14-C17-N18 -85°; C4 on C5 equatorial; C10 on C9 axial; S14 on C13 axial; C22 on C13 equatorial; hydrogen bond O12-H···O7 1.84 Å | 0.033
- 3: C1-S2-C3-C4 -170°; C8-C9-C10-O11 106°; C9-C10-O12-H35 177°; C9-C13-S14-O15 -45°; C13-S14-C17-N18 -75°; C4 on C5 equatorial; C10 on C9 axial; S14 on C13 axial; C22 on C13 equatorial | 0.047
- 4: C1-S2-C3-C4 -67°; C8-C9-C10-O11 47°; C9-C10-O12-H35 -178°; C9-C13-S14-O15 -162°; C13-S14-C17-N18 74° | 0.066
- 5: C1-S2-C3-C4 -64°; C8-C9-C10-O11 -70°; C9-C10-O12-H35 -177°; C9-C13-S14-O15 50°; C13-S14-C17-N18 96°; C4 on C5 equatorial; C10 on C9 axial; S14 on C13 axial; C22 on C13 equatorial | 0.109

## CS[C@@H]1C[C@@H]2COC[C@@H](C(=O)O)[C@]2(S(=O)(=O)c2nc[nH]n2)C1

- 1: C1-S2-C3-C4 -72°; C8-C9-C10-O11 94°; C9-C10-O12-H35 178°; C9-C13-S14-O15 -26°; C13-S14-C17-N18 64°; C4 on C5 equatorial; C10 on C9 axial; S14 on C13 equatorial; C22 on C13 axial | 0.000
- 2: C1-S2-C3-C4 -175°; C8-C9-C10-O11 93°; C9-C10-O12-H35 178°; C9-C13-S14-O15 -29°; C13-S14-C17-N18 -118°; C4 on C5 equatorial; C10 on C9 axial; S14 on C13 equatorial; C22 on C13 axial | 0.030
- 3: C1-S2-C3-C4 -65°; C8-C9-C10-O11 -155°; C9-C10-O12-H35 177°; C9-C13-S14-O15 72°; C13-S14-C17-N18 -81°; C4 on C5 axial; C10 on C9 equatorial; S14 on C13 axial; C22 on C13 equatorial | 0.050
- 4: C1-S2-C3-C4 -73°; C8-C9-C10-O11 0°; C9-C10-O12-H35 -179°; C9-C13-S14-O15 -42°; C13-S14-C17-N18 81° | 0.059
- 5: C1-S2-C3-C4 -178°; C8-C9-C10-O11 -172°; C9-C10-O12-H35 179°; C9-C13-S14-O15 -172°; C13-S14-C17-N18 79° | 0.070

## CS[C@@H]1C[C@@H]2COC[C@H](C(=O)O)[C@@]2(S(=O)(=O)c2nc[nH]n2)C1

- 1: C1-S2-C3-C4 -68°; C8-C9-C10-O11 -172°; C9-C10-O12-H35 178°; C9-C13-S14-O15 -179°; C13-S14-C17-N18 78°; C4 on C5 equatorial; C10 on C9 equatorial; S14 on C13 axial; C22 on C13 equatorial | 0.000
- 2: C1-S2-C3-C4 -169°; C8-C9-C10-O11 13°; C9-C10-O12-H35 180°; C9-C13-S14-O15 22°; C13-S14-C17-N18 -86°; C4 on C5 equatorial; C10 on C9 equatorial; S14 on C13 axial; C22 on C13 equatorial | 0.069
- 3: C1-S2-C3-C4 -167°; C8-C9-C10-O11 13°; C9-C10-O12-H35 180°; C9-C13-S14-O15 23°; C13-S14-C17-N18 91°; C4 on C5 equatorial; C10 on C9 equatorial; S14 on C13 axial; C22 on C13 equatorial | 0.075
- 4: C1-S2-C3-C4 61°; C8-C9-C10-O11 -8°; C9-C10-O12-H35 176°; C9-C13-S14-O15 -171°; C13-S14-C17-N18 -94° | 0.080
- 5: C1-S2-C3-C4 -166°; C8-C9-C10-O11 -176°; C9-C10-O12-H35 180°; C9-C13-S14-O15 154°; C13-S14-C17-N18 92°; C4 on C5 equatorial; C10 on C9 equatorial; S14 on C13 axial; C22 on C13 equatorial | 0.093

## CS[C@@H]1C[C@H]2COC[C@@H](C(=O)O)[C@@]2(S(=O)(=O)c2nc[nH]n2)C1

- 1: C1-S2-C3-C4 180°; C8-C9-C10-O11 104°; C9-C10-O12-H35 177°; C9-C13-S14-O15 62°; C13-S14-C17-N18 -92° | 0.000
- 2: C1-S2-C3-C4 180°; C8-C9-C10-O11 103°; C9-C10-O12-H35 176°; C9-C13-S14-O15 65°; C13-S14-C17-N18 86° | 0.006
- 3: C1-S2-C3-C4 -70°; C8-C9-C10-O11 105°; C9-C10-O12-H35 177°; C9-C13-S14-O15 65°; C13-S14-C17-N18 86° | 0.019
- 4: C1-S2-C3-C4 -70°; C8-C9-C10-O11 106°; C9-C10-O12-H35 177°; C9-C13-S14-O15 62°; C13-S14-C17-N18 -92° | 0.033
- 5: C1-S2-C3-C4 -176°; C8-C9-C10-O11 75°; C9-C10-O12-H35 178°; C9-C13-S14-O15 -82°; C13-S14-C17-N18 90°; C4 on C5 equatorial; C10 on C9 equatorial; S14 on C13 equatorial; C22 on C13 axial | 0.065